Computed positions (Å), displacements from the relaxed shape (Å), forces (eV/Å, ±0.009) and work on the way back, half of force times distance (eV), distorted molecules. Atoms in the order of the SMILES, hydrogens last

C/C(C#N)=C/c1ccc(F)cc1:

atom x y z dx dy dz Fx Fy Fz work
C1 1.87 -2.53 -1.52 0.07 0.01 0.03 -1.13 -0.44 -0.54 0.05
C2 1.44 -1.40 -0.64 0.07 0.00 0.03 -6.18 0.35 -2.86 0.26
C3 2.33 -0.94 0.25 -0.04 0.01 -0.01 3.98 1.75 3.67 0.09
N4 3.18 -0.61 1.01 -0.04 0.03 0.03 -1.65 -0.60 -1.46 0.00
C5 0.07 -0.88 -0.76 -0.07 -0.03 -0.01 6.07 0.35 2.34 0.23
C6 -0.47 0.29 -0.05 0.00 0.04 -0.05 -0.84 -1.20 -0.24 0.02
C7 0.21 1.02 0.91 0.05 0.00 -0.07 -1.59 2.33 1.30 0.09
C8 -0.48 2.09 1.59 0.03 0.05 -0.04 -1.37 -2.91 -2.71 0.04
C9 -1.83 2.29 1.27 0.00 0.00 -0.03 1.77 0.93 0.90 0.01
F10 -2.46 3.27 1.92 0.02 0.00 -0.01 -0.30 0.17 0.10 0.00
C11 -2.49 1.59 0.33 0.01 0.04 -0.01 -2.56 -0.98 -1.52 0.02
C12 -1.83 0.54 -0.30 -0.02 0.00 0.01 -0.21 -1.13 -1.89 0.01
H13 1.03 -2.81 -2.19 0.04 0.02 0.03 0.32 0.12 0.33 -0.01
H14 2.08 -3.40 -0.91 0.00 0.00 0.04 0.34 -0.29 0.05 0.00
H15 2.71 -2.31 -2.18 0.05 -0.05 -0.03 0.32 0.20 0.21 0.00
H16 -0.52 -1.33 -1.46 -0.01 -0.04 0.03 -1.47 -1.14 -1.70 0.00
H17 1.19 0.80 1.21 0.00 -0.03 -0.03 0.97 -0.15 0.13 0.00
H18 -0.11 2.65 2.36 -0.08 0.01 -0.03 1.30 1.16 1.59 0.07
H19 -3.58 1.79 0.07 -0.05 0.01 -0.04 1.57 -0.14 0.56 0.05
H20 -2.32 -0.15 -1.11 0.00 -0.11 -0.05 0.65 1.64 1.74 0.13

Sum of the work: 1.05 eV. Energy above the relaxed shape: 1.07 eV

COCCC(=S)c1ccccc1:

atom x y z dx dy dz Fx Fy Fz work
C1 -1.72 3.02 -0.54 0.01 0.02 -0.02 -1.02 -0.01 0.87 0.01
O2 -1.39 1.67 -0.30 0.01 0.02 -0.01 -0.20 -0.89 0.36 0.01
C3 -1.97 1.17 0.91 -0.01 -0.01 -0.01 0.67 1.27 0.10 0.01
C4 -1.51 -0.24 1.16 -0.01 0.00 0.01 -0.39 -0.99 -0.35 0.00
C5 -0.02 -0.33 1.42 -0.01 0.01 0.01 0.18 -0.29 -0.89 0.01
S6 0.56 0.19 2.82 -0.02 -0.01 -0.01 0.44 0.38 1.04 0.01
C7 0.88 -0.88 0.37 0.03 0.04 0.01 -0.75 -0.46 0.05 0.02
C8 0.48 -0.84 -0.99 0.00 0.01 0.00 0.96 -0.09 1.41 0.00
C9 1.32 -1.36 -1.95 0.01 0.02 0.02 -0.49 -0.35 -1.97 0.03
C10 2.49 -2.02 -1.60 -0.01 -0.01 0.02 0.12 0.44 0.39 0.00
C11 2.88 -2.08 -0.25 0.01 0.00 0.03 -0.13 -0.55 -0.74 0.01
C12 2.06 -1.57 0.74 0.00 -0.03 0.04 -0.13 0.80 -0.43 0.02
H13 -1.26 3.30 -1.47 0.01 0.02 -0.01 0.11 0.15 -0.22 0.00
H14 -1.34 3.64 0.30 0.00 0.00 0.02 -0.19 -0.07 -0.46 0.00
H15 -2.83 3.13 -0.60 -0.02 0.00 -0.01 0.93 0.11 0.00 0.01
H16 -3.06 1.24 0.87 -0.01 0.02 0.01 -0.15 -0.13 -0.15 0.00
H17 -1.62 1.83 1.74 0.02 0.02 -0.02 -0.22 -0.39 -0.23 0.00
H18 -2.02 -0.66 2.07 -0.01 -0.04 0.03 0.32 0.45 -0.81 0.02
H19 -1.77 -0.88 0.29 0.02 -0.02 -0.02 -0.02 0.36 0.61 0.01
H20 -0.41 -0.37 -1.29 0.02 -0.02 -0.02 -0.77 0.51 -0.07 0.01
H21 0.98 -1.31 -3.03 -0.04 0.00 -0.02 0.59 -0.10 1.40 0.03
H22 3.08 -2.42 -2.40 -0.06 0.01 -0.02 0.36 -0.25 -0.02 0.01
H23 3.79 -2.61 -0.01 -0.01 -0.04 -0.01 0.01 0.08 0.11 0.00
H24 2.38 -1.61 1.77 0.04 -0.02 0.02 -0.24 0.02 -0.01 0.01

Sum of the work: 0.24 eV. Energy above the relaxed shape: 0.25 eV

COC(=O)C(=O)/C=C/[C@@H](O)[S@@](C)=O:

atom x y z dx dy dz Fx Fy Fz work
C1 4.41 -1.61 0.35 0.09 -0.13 0.02 0.26 9.43 -1.12 0.61
O2 3.14 -1.74 -0.18 0.03 0.11 0.16 1.97 -8.59 1.16 0.35
C3 2.46 -0.89 -0.65 0.06 -0.06 0.14 -5.62 6.83 -3.81 0.64
O4 2.72 0.29 -0.64 0.04 -0.04 0.01 0.80 1.45 0.28 0.01
C5 1.11 -1.21 -1.57 -0.05 0.10 -0.02 9.07 -3.57 2.78 0.43
O6 1.31 -2.11 -2.30 0.03 0.12 0.03 0.72 -2.89 -3.43 0.21
C7 -0.06 -0.74 -1.34 0.07 -0.11 -0.01 -7.70 6.26 2.08 0.62
C8 -0.25 0.34 -0.52 0.06 -0.05 -0.04 -2.28 -0.52 0.23 0.06
C9 -1.58 0.99 -0.26 0.06 -0.03 -0.01 0.89 0.22 0.33 -0.02
O10 -2.52 0.59 -1.08 0.15 0.06 -0.05 -4.60 -3.13 -0.56 0.42
S11 -2.23 0.67 1.46 -0.11 0.02 -0.06 3.28 -1.45 1.18 0.23
C12 -3.39 1.88 1.71 -0.06 -0.09 0.04 1.41 4.47 -1.58 0.28
O13 -2.93 -0.61 1.28 -0.03 0.00 -0.06 -0.89 -0.64 -0.65 -0.03
H14 4.71 -2.46 0.83 -0.06 -0.05 0.17 1.19 -2.54 0.72 -0.09
H15 5.12 -0.85 -0.45 0.14 0.11 -0.09 -1.64 -3.18 2.03 0.38
H16 4.17 -0.73 1.08 0.07 0.10 -0.09 1.25 -1.75 -0.39 0.03
H17 -0.88 -1.04 -1.99 0.07 -0.02 -0.08 0.05 -0.17 0.31 0.01
H18 0.40 0.84 0.12 -0.12 0.04 0.04 2.28 0.08 0.56 0.12
H19 -1.59 2.05 -0.34 -0.01 -0.05 0.00 1.03 1.28 0.22 0.04
H20 -3.12 -0.07 -0.51 -0.09 0.16 0.03 1.40 1.11 -1.65 0.00
H21 -3.89 1.62 2.59 -0.01 -0.16 0.01 -0.91 -0.16 1.28 -0.02
H22 -2.77 2.90 1.82 0.03 -0.02 0.09 -1.38 -2.23 0.16 -0.01
H23 -4.02 2.06 0.85 -0.03 0.13 0.05 -0.58 -0.32 -0.14 0.02

Sum of the work: 4.29 eV. Energy above the relaxed shape: 4.27 eV

C=CCBCCO:

atom x y z dx dy dz Fx Fy Fz work
C1 0.43 -3.51 -0.36 -0.04 -0.02 -0.09 3.76 4.77 2.84 0.25
C2 1.05 -2.32 0.21 0.15 -0.03 0.09 -12.59 -3.05 -2.10 0.99
C3 -0.01 -1.12 0.49 -0.01 0.04 -0.03 3.05 -0.75 1.76 0.06
B4 0.19 0.20 -0.41 -0.01 0.01 -0.16 -0.14 -2.76 3.14 0.26
C5 -0.95 1.17 -0.36 -0.01 -0.08 0.04 0.25 2.52 0.65 0.09
C6 -0.36 2.62 -0.21 0.06 -0.04 0.02 -2.03 1.96 -0.06 0.10
O7 0.16 2.81 1.11 -0.02 0.10 0.04 -4.11 -8.65 -1.47 0.42
H8 1.10 -4.29 -0.51 -0.07 -0.03 0.06 0.72 -1.59 -0.73 0.02
H9 -0.60 -3.66 -0.35 -0.02 0.07 -0.05 -1.24 -0.05 -0.06 -0.01
H10 1.97 -2.09 0.18 0.01 -0.01 0.04 7.16 1.28 -0.03 -0.03
H11 -1.02 -1.49 0.63 0.02 -0.02 0.07 -0.24 -0.26 -0.47 0.02
H12 0.22 -0.80 1.62 -0.03 0.04 0.07 -0.23 0.00 -2.28 0.08
H13 1.27 0.38 -0.78 0.00 -0.05 -0.05 0.74 0.46 -0.90 -0.01
H14 -1.36 1.08 -1.33 -0.02 -0.06 0.08 -0.68 0.31 -1.66 0.07
H15 -1.81 0.98 0.30 -0.04 -0.09 0.01 0.81 0.10 0.05 0.02
H16 0.36 2.92 -1.01 0.03 0.04 -0.02 -0.26 -0.72 0.64 0.02
H17 -1.21 3.40 -0.30 0.01 0.00 0.00 0.95 -1.11 -0.14 0.00
H18 0.58 3.53 1.25 0.01 -0.05 0.05 4.08 7.55 0.82 0.15

Sum of the work: 2.50 eV. Energy above the relaxed shape: 2.51 eV